Bond lengths and angles, computed (gas phase, atoms numbered as in the SMILES, hydrogens last):

**O=S(=O)(c1cnoc1)c1ncc[nH]1**

bond: length (Å)
O1=S2: 1.434
S2=O3: 1.423
S2-C4: 1.730
C4:C5: 1.423
C5:N6: 1.303
N6:O7: 1.403
O7:C8: 1.330
S2-C9: 1.750
C9:N10: 1.311
N10:C11: 1.371
C11:C12: 1.373
C12:N13: 1.367
C8:C4: 1.356
N13:C9: 1.355

angle: value (degrees)
O1-S2-O3: 121.9
O1-S2-C4: 107.9
O1-S2-C9: 105.0
O3-S2-C4: 108.1
O3-S2-C9: 109.2
C4-S2-C9: 103.2
S2-C4-C5: 129.2
S2-C4-C8: 126.8
C5-C4-C8: 104.0
C4-C5-N6: 111.3
C5-N6-O7: 105.7
N6-O7-C8: 109.0
O7-C8-C4: 110.0
S2-C9-N10: 126.3

**O=S(=O)(c1cnon1)[C@]12COCC[C@H]1[C@H]1CCCC[C@H]1CCS2**

bond: length (Å)
O1=S2: 1.429
S2=O3: 1.433
S2-C4: 1.770
C4:C5: 1.419
C5:N6: 1.300
N6:O7: 1.376
O7:N8: 1.359
S2-C9: 1.822
C9-C10: 1.564
C10-O11: 1.397
O11-C12: 1.415
C12-C13: 1.515
C13-C14: 1.537
C14-C15: 1.561
C15-C16: 1.535
C16-C17: 1.522
C17-C18: 1.521
C18-C19: 1.520
C19-C20: 1.534
C20-C21: 1.534
C21-C22: 1.523
C22-S23: 1.812
N8:C4: 1.303
C14-C9: 1.559
C20-C15: 1.538
S23-C9: 1.811

angle: value (degrees)
O1-S2-O3: 120.7
O1-S2-C4: 108.5
O1-S2-C9: 107.6
O3-S2-C4: 103.1
O3-S2-C9: 111.8
C4-S2-C9: 103.9
S2-C4-C5: 128.1
S2-C4-N8: 122.5
C5-C4-N8: 109.3
C4-C5-N6: 108.4
C5-N6-O7: 105.6
N6-O7-N8: 111.4
O7-N8-C4: 105.3
S2-C9-C10: 105.2

**O=S(=O)(c1cnon1)[C@]12COCC[C@H]1[C@H]1CCCC[C@@H]1CCS2**

bond: length (Å)
O1=S2: 1.431
S2=O3: 1.429
S2-C4: 1.773
C4:C5: 1.419
C5:N6: 1.300
N6:O7: 1.374
O7:N8: 1.361
S2-C9: 1.822
C9-C10: 1.557
C10-O11: 1.404
O11-C12: 1.429
C12-C13: 1.531
C13-C14: 1.529
C14-C15: 1.541
C15-C16: 1.535
C16-C17: 1.522
C17-C18: 1.521
C18-C19: 1.522
C19-C20: 1.533
C20-C21: 1.536
C21-C22: 1.524
C22-S23: 1.808
N8:C4: 1.303
C14-C9: 1.548
C20-C15: 1.536
S23-C9: 1.813

angle: value (degrees)
O1-S2-O3: 121.0
O1-S2-C4: 103.7
O1-S2-C9: 109.0
O3-S2-C4: 108.1
O3-S2-C9: 109.3
C4-S2-C9: 104.4
S2-C4-C5: 127.5
S2-C4-N8: 123.3
C5-C4-N8: 109.2
C4-C5-N6: 108.5
C5-N6-O7: 105.6
N6-O7-N8: 111.4
O7-N8-C4: 105.3
S2-C9-C10: 108.1

**O=S(=O)(c1cnon1)[C@]12COCC[C@H]1[C@@H]1CCCC[C@@H]1CCS2**

bond: length (Å)
O1=S2: 1.434
S2=O3: 1.431
S2-C4: 1.773
C4:C5: 1.418
C5:N6: 1.299
N6:O7: 1.374
O7:N8: 1.363
S2-C9: 1.838
C9-C10: 1.556
C10-O11: 1.404
O11-C12: 1.422
C12-C13: 1.539
C13-C14: 1.546
C14-C15: 1.555
C15-C16: 1.533
C16-C17: 1.526
C17-C18: 1.525
C18-C19: 1.526
C19-C20: 1.534
C20-C21: 1.528
C21-C22: 1.524
C22-S23: 1.804
N8:C4: 1.301
C14-C9: 1.553
C20-C15: 1.534
S23-C9: 1.828

angle: value (degrees)
O1-S2-O3: 120.1
O1-S2-C4: 105.1
O1-S2-C9: 108.6
O3-S2-C4: 106.7
O3-S2-C9: 111.1
C4-S2-C9: 103.9
S2-C4-C5: 127.9
S2-C4-N8: 122.5
C5-C4-N8: 109.4
C4-C5-N6: 108.3
C5-N6-O7: 105.8
N6-O7-N8: 111.3
O7-N8-C4: 105.2
S2-C9-C10: 109.8

**O=S(=O)(c1cnon1)[C@]12COCC[C@@H]1[C@H]1CCCC[C@@H]1CCS2**

bond: length (Å)
O1=S2: 1.433
S2=O3: 1.431
S2-C4: 1.772
C4:C5: 1.419
C5:N6: 1.300
N6:O7: 1.376
O7:N8: 1.359
S2-C9: 1.827
C9-C10: 1.559
C10-O11: 1.397
O11-C12: 1.424
C12-C13: 1.526
C13-C14: 1.536
C14-C15: 1.558
C15-C16: 1.535
C16-C17: 1.523
C17-C18: 1.518
C18-C19: 1.519
C19-C20: 1.532
C20-C21: 1.530
C21-C22: 1.521
C22-S23: 1.805
N8:C4: 1.303
C14-C9: 1.565
C20-C15: 1.542
S23-C9: 1.808

angle: value (degrees)
O1-S2-O3: 120.4
O1-S2-C4: 103.5
O1-S2-C9: 112.4
O3-S2-C4: 108.5
O3-S2-C9: 108.1
C4-S2-C9: 102.2
S2-C4-C5: 127.8
S2-C4-N8: 122.8
C5-C4-N8: 109.3
C4-C5-N6: 108.4
C5-N6-O7: 105.6
N6-O7-N8: 111.4
O7-N8-C4: 105.3
S2-C9-C10: 106.1

**O=S(=O)(c1cnsc1)[C@H]1CCCS1**

bond: length (Å)
O1=S2: 1.433
S2=O3: 1.435
S2-C4: 1.746
C4:C5: 1.419
C5:N6: 1.317
N6:S7: 1.647
S7:C8: 1.690
S2-C9: 1.803
C9-C10: 1.532
C10-C11: 1.524
C11-C12: 1.523
C12-S13: 1.826
C8:C4: 1.372
S13-C9: 1.806

angle: value (degrees)
O1-S2-O3: 120.6
O1-S2-C4: 108.3
O1-S2-C9: 109.3
O3-S2-C4: 107.6
O3-S2-C9: 106.2
C4-S2-C9: 103.5
S2-C4-C5: 124.6
S2-C4-C8: 124.3
C5-C4-C8: 111.1
C4-C5-N6: 115.6
C5-N6-S7: 109.2
N6-S7-C8: 96.1
S7-C8-C4: 108.1
S2-C9-C10: 109.5